# Isomers (computed, gas phase, 298.15 K)

## C7H10O3 (±0.8 kJ/mol)

| isomer | ΔH relative to the lowest isomer listed (kJ/mol) |
| --- | --- |
| COCC(=O)/C=C\CC=O | 0.0 |
| COCC(=O)/C=C/CC=O | 1.4 |

## C13H11F3O (±1.1 kJ/mol)

| isomer | ΔH relative to the lowest isomer listed (kJ/mol) |
| --- | --- |
| O=C/C(=C/c1ccc(C(F)(F)F)cc1)C1CC1 | 0.0 |
| O=C/C(=C\c1ccc(C(F)(F)F)cc1)C1CC1 | 9.2 |

## C7H13NO2S2 (±2 kJ/mol)

| isomer | ΔH relative to the lowest isomer listed (kJ/mol) |
| --- | --- |
| NS(=O)(=O)[C@H]1CC[C@@H]2CS[C@@H]2C1 | 0.0 |
| NS(=O)(=O)[C@H]1C[C@@H]2CSCC[C@@H]21 | 24.4 |
| CS[C@H]1[C@@H](C=O)OCS[C@H]1CN | 62.6 |
| C=C[C@H](CN)S/C=C/S(C)(=O)=O | 135.0 |

## C8H10O3 (±2 kJ/mol)

| isomer | ΔH relative to the lowest isomer listed (kJ/mol) |
| --- | --- |
| C=C[C@H]1C[C@H](C(C)=O)C(=O)O1 | 0.0 |
| C=C[C@H]1C[C@@H](C(C)=O)OC1=O | 10.4 |
| O=C[C@H]1C[C@H](C2CC2)OC1=O | 54.6 |
| O=C[C@H]1C[C@@H](C2CC2)C(=O)O1 | 68.1 |
| O=CC(=O)CCC(=O)C1CC1 | 102.3 |

## C3H6OS2 (±0.7 kJ/mol)

| isomer | ΔH relative to the lowest isomer listed (kJ/mol) |
| --- | --- |
| C[S@](=O)/C=C/S | 0.0 |
| C[S@](=O)/C=C\S | 1.1 |

## C7H11N2OPS (±2 kJ/mol)

| isomer | ΔH relative to the lowest isomer listed (kJ/mol) |
| --- | --- |
| CP(C)NC(=S)Nc1ccco1 | 0.0 |
| CSc1cc(P(C)C)c(O)nn1 | 59.1 |

## C7H15NO3 (±2 kJ/mol)

| isomer | ΔH relative to the lowest isomer listed (kJ/mol) |
| --- | --- |
| CC(=O)N[C@H](CO)CCCO | 0.0 |
| COCC[C@H](CN)CC(=O)O | 33.3 |
| COC(=O)C[C@H](CN)CCO | 38.7 |
| COC(=O)[C@H](CN)CCCO | 41.5 |
| COCC[C@H](CN)OC(C)=O | 61.7 |
| COC(=O)[C@H](CO)CN(C)C | 77.5 |

## C15H26O (±1.1 kJ/mol)

| isomer | ΔH relative to the lowest isomer listed (kJ/mol) |
| --- | --- |
| C1CC[C@]23CCCC[C@@H]2COCCC[C@H]3C1 | 0.0 |
| C1CC[C@]23CCCC[C@H]2COCCC[C@@H]3C1 | 12.4 |
| C1CC[C@]23CCCC[C@@H]2COCCC[C@@H]3C1 | 22.0 |
| C1CC[C@]23CCCC[C@H]2COCCC[C@H]3C1 | 27.1 |